# Geometry, calculated (gas phase, Å, at the energy minimum)

## O=Cc1ccc(C(=O)O)o1, C6H4O4

Rotational constants (GHz): 4.010, 0.759, 0.638

14
O=Cc1ccc(C(=O)O)o1
H -0.03 2.44 0.52
O -0.53 -0.09 -2.80
C -0.43 0.97 -1.98
O -0.56 2.11 -2.32
C -0.15 0.58 -0.59
O -0.02 -0.73 -0.28
C 0.42 -2.11 1.63
H 0.47 0.71 2.62
C 0.03 1.37 0.51
C 0.24 -0.78 1.05
H 0.33 -2.94 0.92
H -0.71 0.27 -3.68
C 0.28 0.48 1.59
O 0.65 -2.28 2.81

## O=Cc1ccc(C2CC2)o1, C8H8O2

Rotational constants (GHz): 3.420, 0.791, 0.677

18
O=Cc1ccc(C2CC2)o1
C 0.72 -1.14 1.36
C -1.80 1.30 -1.04
H 0.24 2.01 -1.57
H -0.73 -2.67 1.83
H -2.23 2.25 -1.34
H -1.29 -0.65 -1.96
H 2.71 -0.57 2.02
C 0.44 0.44 -0.14
C -0.30 1.17 -1.16
O -0.16 -0.63 0.43
C 1.68 0.63 0.41
O 0.94 -2.85 2.96
C 1.86 -0.39 1.38
C 0.28 -2.30 2.10
H -2.26 0.82 -0.19
H -1.25 0.76 -3.13
C -1.22 0.42 -2.10
H 2.37 1.41 0.14